## Acidities, computed (isolated molecules, 298.15 K, ±0.02 eV)

### C#CC=CCCC

ion formed,atom,deprotonation enthalpy (eV)
[C-]#CC=CCCC,C,16.193

### C#CC=CCCc1ccccc1

ion formed,atom,deprotonation enthalpy (eV)
[C-]#CC=CCCc1ccccc1,C,15.990

### C#CC=CCN

ion formed,atom,deprotonation enthalpy (eV)
[C-]#CC=CCN,C,16.045
C#CC=CC[NH-],N,16.785

### C#CC=CCOC(C)=O

ion formed,atom,deprotonation enthalpy (eV)
C#CC=CCOC([CH2-])=O,C,15.947
[C-]#CC=CCOC(C)=O,C,15.959